# Bond strengths of CS(=O)CCC1CCC1 (calculated, gas phase, 298.15 K, ±0.5 kcal/mol)

bond: radicals formed | bond dissociation enthalpy (kcal/mol)
C-S: [CH3] + O=[S]CCC1CCC1 | 54.3
C-S: C[S]=O + [CH2]CC1CCC1 | 54.7
C-C: [CH2]S(C)=O + [CH2]C1CCC1 | 89.1
C-C: [CH2]CS(C)=O + [CH]1CCC1 | 89.2
C-H: [CH2]S(=O)CCC1CCC1 + [H] | 101.2
C-H: CS(=O)[CH]CC1CCC1 + [H] | 98.0
C-H: CS(=O)C[CH]C1CCC1 + [H] | 97.1
C-H: CS(=O)CC[C]1CCC1 + [H] | 98.1
C-H: CS(=O)CCC1[CH]CC1 + [H] | 100.6
C-H: CS(=O)CCC1C[CH]C1 + [H] | 100.1